Calculated conformers (gas phase, atoms numbered as in the SMILES, hydrogens last, ±0.4 kJ/mol):

**CC(C)(C)[C@@H]1N[C@@H](C(=O)O)C[C@H]1S(=O)(=O)c1ncns1**

conformer: shape | relative energy (kJ/mol)
1: C1-C2-C5-N6 -60°; N6-C7-C8-O9 18°; C7-C8-O10-H33 -177°; C11-C12-S13-O14 -51°; C12-S13-C16-N17 68°; hydrogen bond N6-H···O9 2.23 Å | 0.00
2: C1-C2-C5-N6 -59°; N6-C7-C8-O9 -11°; C7-C8-O10-H33 180°; C11-C12-S13-O14 -179°; C12-S13-C16-N17 -52° | 0.05
3: C1-C2-C5-N6 -177°; N6-C7-C8-O9 165°; C7-C8-O10-H33 -180°; C11-C12-S13-O14 56°; C12-S13-C16-N17 -58° | 3.15
4: C1-C2-C5-N6 -63°; N6-C7-C8-O9 19°; C7-C8-O10-H33 -177°; C11-C12-S13-O14 -177°; C12-S13-C16-N17 64° | 7.41
5: C1-C2-C5-N6 -179°; N6-C7-C8-O9 -167°; C7-C8-O10-H33 -179°; C11-C12-S13-O14 166°; C12-S13-C16-N17 -76° | 14.71

**CC(C)(C)[C@@H]1N[C@H](C(=O)O)C[C@@H]1S(=O)(=O)c1ncns1**

1: C1-C2-C5-N6 174°; N6-C7-C8-O9 -156°; C7-C8-O10-H33 -180°; C11-C12-S13-O14 -56°; C12-S13-C16-N17 58° | 0.00
2: C1-C2-C5-N6 52°; N6-C7-C8-O9 1°; C7-C8-O10-H33 180°; C11-C12-S13-O14 -53°; C12-S13-C16-N17 -74° | 5.51
3: C1-C2-C5-N6 177°; N6-C7-C8-O9 -13°; C7-C8-O10-H33 178°; C11-C12-S13-O14 55°; C12-S13-C16-N17 -70° | 5.64
4: C1-C2-C5-N6 -169°; N6-C7-C8-O9 -3°; C7-C8-O10-H33 -180°; C11-C12-S13-O14 -47°; C12-S13-C16-N17 53°; hydrogen bond N6-H···O9 2.27 Å | 11.99

**CC(C)(C)[C@@H]1N[C@@](Cl)(C(C)(C)C)CC1(Br)Br**

1: C1-C2-C5-N6 167°; N6-C7-C9-C10 -63° | 0.00
2: C1-C2-C5-N6 172°; N6-C7-C9-C10 56° | 8.80

**CC(C)(C)[C@@H]1N[C@](Cl)(C(C)(C)C)CC1(Br)Br**

1: C1-C2-C5-N6 168°; N6-C7-C9-C10 -180° | 0.00
2: C1-C2-C5-N6 166°; N6-C7-C9-C10 180° | 11.88

**CC(C)(C)[C@@H]1N[C@@H](NO)N[C@@H]2[C@@H](CO)CC[C@@H]21**

1: C1-C2-C5-N6 53°; N6-C7-N8-O9 -168°; C7-N8-O9-H31 -129°; C11-C12-C13-O14 -176°; C12-C13-O14-H37 -57°; C2 on C5 equatorial; N8 on C7 axial; C12 on C11 equatorial; C16 on C17 axial | 0.00
2: C1-C2-C5-N6 172°; N6-C7-N8-O9 -51°; C7-N8-O9-H31 -124°; C11-C12-C13-O14 -60°; C12-C13-O14-H37 -72° | 7.39
3: C1-C2-C5-N6 -67°; N6-C7-N8-O9 -52°; C7-N8-O9-H31 37°; C11-C12-C13-O14 -177°; C12-C13-O14-H37 -61°; C2 on C5 equatorial; N8 on C7 axial; C12 on C11 equatorial; C16 on C17 axial; hydrogen bond O9-H···N6 2.09 Å | 8.05
4: C1-C2-C5-N6 173°; N6-C7-N8-O9 175°; C7-N8-O9-H31 124°; C11-C12-C13-O14 58°; C12-C13-O14-H37 176°; C2 on C5 equatorial; N8 on C7 axial; C12 on C11 equatorial; C16 on C17 axial | 8.72
5: C1-C2-C5-N6 52°; N6-C7-N8-O9 -68°; C7-N8-O9-H31 126°; C11-C12-C13-O14 179°; C12-C13-O14-H37 59°; C2 on C5 equatorial; N8 on C7 axial; C12 on C11 equatorial; C16 on C17 axial | 10.43

**CC(C)(C)[C@@H]1N[C@@H](NO)N[C@@H]2[C@@H](CO)CC[C@H]21**

1: C1-C2-C5-N6 -167°; N6-C7-N8-O9 -50°; C7-N8-O9-H31 -124°; C11-C12-C13-O14 -60°; C12-C13-O14-H37 -62°; C2 on C5 equatorial; N8 on C7 axial; C12 on C11 equatorial; C16 on C17 equatorial | 0.00
2: C1-C2-C5-N6 -167°; N6-C7-N8-O9 -68°; C7-N8-O9-H31 61°; C11-C12-C13-O14 -60°; C12-C13-O14-H37 -179°; C2 on C5 equatorial; N8 on C7 axial; C12 on C11 equatorial; C16 on C17 equatorial | 1.02
3: C1-C2-C5-N6 70°; N6-C7-N8-O9 -173°; C7-N8-O9-H31 -122°; C11-C12-C13-O14 53°; C12-C13-O14-H37 170°; C2 on C5 equatorial; N8 on C7 axial; C12 on C11 equatorial; C16 on C17 equatorial | 6.59
4: C1-C2-C5-N6 -168°; N6-C7-N8-O9 157°; C7-N8-O9-H31 127°; C11-C12-C13-O14 54°; C12-C13-O14-H37 -72°; C2 on C5 equatorial; N8 on C7 axial; C12 on C11 equatorial; C16 on C17 equatorial | 7.94
5: C1-C2-C5-N6 71°; N6-C7-N8-O9 168°; C7-N8-O9-H31 124°; C11-C12-C13-O14 -179°; C12-C13-O14-H37 -60°; C2 on C5 equatorial; N8 on C7 axial; C12 on C11 equatorial; C16 on C17 equatorial | 12.39